## Computed geometry and vibrations (gas phase, Å, at the energy minimum)

### NCc1cnnc(C(=O)O)n1, C5H6N4O2

17
C5H6N4O2
N 1.5295 0.9810 -1.1619
H 0.1436 -1.9323 -1.4507
N 1.2518 -0.2203 -1.6689
H -2.2465 -3.1343 0.6091
N -1.8433 -2.4000 0.0465
O 2.2001 3.3542 -0.3205
C -1.2617 -1.3704 0.8950
H 2.4175 2.7465 -1.0473
H -2.5894 -2.0186 -0.5190
C -0.2772 -0.5208 0.1409
H -1.9771 -0.6954 1.3703
C 0.9061 1.3679 -0.0580
O 0.8090 3.2407 1.4197
N -0.0013 0.6747 0.6340
C 0.3623 -0.9633 -1.0298
H -0.7084 -1.8578 1.6998
C 1.2850 2.7483 0.4408

Harmonic vibrations (cm^-1): 40, 69, 148, 152, 174, 236, 268, 354, 410, 441, 500, 564, 601, 682, 716, 738, 751, 839, 852, 924, 943, 984, 1035, 1094, 1106, 1180, 1190, 1200, 1301, 1319, 1350, 1407, 1415, 1474, 1492, 1568, 1600, 1671, 1858, 3034, 3080, 3231, 3523, 3612, 3639
Zero-point energy: 3.395 eV
Entropy at 298.15 K (vibrations below 60 cm^-1 counted as 60): 409.5 J/(mol K)
Rotational constants (GHz): 2.614, 0.684, 0.548

### NCc1cnnc(NNCC(=O)c2cccc3nccnc23)c1, C15H15N7O

38
C15H15N7O
O 2.1682 -1.4097 1.1283
N -3.7348 -2.9340 1.3042
H 3.9752 1.7223 4.2681
N -0.6416 -1.4548 0.4916
C 3.5676 4.4064 -0.6777
H 0.7066 -2.1298 -0.7996
N 0.1467 -1.2937 -0.6678
H 0.4270 0.7455 -0.3842
H -4.9887 -3.7979 -2.7611
C 3.9646 3.0136 2.5740
N 3.8994 4.3269 0.5867
H 3.7864 5.3318 -1.1954
H 4.4388 3.8535 3.0608
H 1.5952 -0.0171 -1.4402
C 2.9755 2.0836 0.5300
H 2.7017 3.4380 -2.4168
C -3.9471 -2.0869 -0.9347
C 2.7041 0.8744 1.2310
C 3.0818 0.7711 2.5520
N -5.5970 -3.0513 -2.4516
C 2.0025 -0.3098 0.6367
H -2.1548 -1.1768 -1.7186
C 1.0249 -0.1533 -0.5221
C 3.7060 1.8382 3.2283
H -6.2432 -2.8618 -3.2046
N -2.4635 -2.5304 1.3503
H -0.1807 -1.9169 1.2658
C -4.4506 -2.7243 0.2111
H -5.5208 -1.0556 -1.9132
H 2.8773 -0.1561 3.0679
H -5.4658 -3.0925 0.2348
N 2.6579 2.1966 -0.7896
C -4.8161 -1.8578 -2.1401
C 2.9496 3.3358 -1.3676
C -2.6417 -1.6675 -0.8890
C -1.9368 -1.9063 0.3009
H -4.1837 -1.5056 -2.9623
C 3.6099 3.1523 1.2135

Harmonic vibrations (cm^-1): 16, 19, 25, 36, 72, 80, 106, 132, 139, 156, 182, 199, 220, 244, 265, 284, 301, 366, 382, 410, 434, 445, 462, 474, 487, 506, 543, 555, 577, 592, 621, 644, 656, 670, 713, 762, 769, 785, 788, 837, 841, 852, 875, 887, 908, 919, 936, 957, 968, 981, 987, 992, 992, 1010, 1035, 1036, 1077, 1085, 1097, 1112, 1145, 1168, 1175, 1184, 1210, 1225, 1226, 1253, 1273, 1284, 1307, 1318, 1335, 1377, 1387, 1391, 1416, 1422, 1430, 1436, 1476, 1482, 1506, 1512, 1530, 1553, 1600, 1610, 1617, 1643, 1654, 1663, 1732, 2995, 3062, 3078, 3129, 3167, 3183, 3196, 3208, 3209, 3210, 3216, 3475, 3509, 3527, 3599
Zero-point energy: 8.109 eV
Entropy at 298.15 K (vibrations below 60 cm^-1 counted as 60): 602.4 J/(mol K)
Rotational constants (GHz): 0.598, 0.099, 0.090

### NCc1cnncc1C(N)=O, C6H8N4O

19
C6H8N4O
N -1.8252 -0.9755 0.7572
H -2.7351 -1.3936 0.6102
N 0.7764 2.7636 0.8111
H -0.2971 -2.0202 0.0960
H -1.5115 -0.4787 -1.2384
C -1.5613 0.0338 -0.2783
N 1.9909 2.2552 0.5934
C -0.2883 2.0310 0.5138
N 0.4798 -2.1447 -0.5446
C 1.3495 -1.1442 -0.7986
C 2.0924 1.0336 0.0851
H 0.7404 -3.0605 -0.8638
C 1.0073 0.2044 -0.2215
H -1.2389 2.5180 0.6963
H -1.8459 -0.5380 1.6698
O 2.3731 -1.2839 -1.4439
C -0.2570 0.7305 -0.0030
H 3.0962 0.6775 -0.0964
H -2.3456 0.7916 -0.3444

Harmonic vibrations (cm^-1): 67, 116, 135, 199, 230, 280, 303, 349, 375, 415, 498, 514, 542, 620, 652, 716, 763, 796, 821, 859, 890, 938, 978, 1002, 1043, 1057, 1149, 1154, 1167, 1189, 1241, 1292, 1312, 1344, 1410, 1434, 1479, 1525, 1602, 1614, 1652, 1665, 1752, 3029, 3095, 3168, 3212, 3415, 3497, 3583, 3678
Zero-point energy: 4.080 eV
Entropy at 298.15 K (vibrations below 60 cm^-1 counted as 60): 402.2 J/(mol K)
Rotational constants (GHz): 1.454, 1.137, 0.676

### NCc1cnnn1C(F)F, C4H6F2N4

16
C4H6F2N4
N 1.1971 -0.5371 1.8226
N -0.3462 -0.0233 -1.0563
F 1.8505 -0.5623 -1.2727
C 0.8523 0.1898 -1.7843
H -0.1915 0.9733 2.1485
H 1.7654 -0.9203 1.0793
H 0.6789 -0.0702 -2.8233
C 0.3650 0.5480 1.3152
N -1.4407 -0.4326 -1.7468
H 1.0174 1.3330 0.9368
N -2.4133 -0.5186 -0.9022
C -1.9594 -0.1634 0.3356
F 1.2464 1.4725 -1.6777
C -0.6302 0.1605 0.2641
H -2.6087 -0.1598 1.1925
H 0.6170 -1.2896 2.1687

Harmonic vibrations (cm^-1): 44, 99, 127, 155, 173, 280, 358, 378, 409, 503, 605, 667, 707, 742, 836, 859, 883, 911, 989, 1104, 1119, 1121, 1130, 1137, 1191, 1252, 1301, 1342, 1379, 1385, 1399, 1431, 1491, 1499, 1594, 1672, 3074, 3123, 3169, 3274, 3512, 3599
Zero-point energy: 3.225 eV
Entropy at 298.15 K (vibrations below 60 cm^-1 counted as 60): 393.9 J/(mol K)
Rotational constants (GHz): 1.667, 1.380, 0.915

### NCc1cnnn1CCCc1ccccc1, C12H16N4

32
C12H16N4
C 0.7362 -0.3450 -2.5077
H -1.8511 0.5063 0.9583
N 0.9276 -1.8753 0.6160
H 0.0906 -3.5144 3.2042
C 1.5871 0.0896 -3.5205
N 0.3904 -0.9042 1.3721
C 1.3120 1.2632 -4.2120
H -1.5415 -0.0604 3.2610
C 0.2927 0.4555 0.8652
H 0.4815 1.1212 1.7042
C -0.0485 -1.4015 2.5525
C -0.4021 0.3888 -2.1752
H 1.0897 0.5675 0.1327
H -1.1767 -1.1147 -0.8698
H 2.4649 -0.4912 -3.7669
H -0.0455 2.9141 -4.4235
N 0.8493 -2.9936 1.2837
H 0.9588 -1.2523 -1.9617
H -1.1232 1.8052 0.0267
H -0.1451 0.9744 4.8550
H -1.0122 -1.2815 4.4069
H 1.0888 -0.0369 4.5341
C -1.3125 -0.0490 -1.0582
H 1.9722 1.5986 -4.9993
C -1.0656 0.7346 0.2345
C 0.1790 2.0028 -3.8869
H -2.3512 0.0963 -1.3590
C -0.6690 1.5665 -2.8761
C -0.6633 -0.5869 3.6376
C 0.2573 -2.7393 2.4777
N 0.2828 0.4191 4.1262
H -1.5535 2.1425 -2.6318

Harmonic vibrations (cm^-1): 27, 34, 53, 72, 90, 102, 160, 188, 199, 261, 300, 355, 362, 389, 412, 435, 455, 496, 572, 628, 663, 688, 713, 715, 727, 762, 784, 843, 848, 864, 865, 887, 937, 985, 991, 993, 995, 1008, 1019, 1035, 1051, 1059, 1088, 1110, 1133, 1146, 1171, 1183, 1187, 1202, 1231, 1237, 1272, 1289, 1301, 1331, 1341, 1356, 1364, 1378, 1394, 1409, 1428, 1480, 1487, 1490, 1496, 1506, 1521, 1534, 1604, 1632, 1654, 1658, 3017, 3034, 3047, 3070, 3077, 3088, 3097, 3143, 3160, 3179, 3187, 3195, 3206, 3267, 3501, 3590
Zero-point energy: 7.408 eV
Entropy at 298.15 K (vibrations below 60 cm^-1 counted as 60): 507.1 J/(mol K)
Rotational constants (GHz): 1.170, 0.276, 0.246

### NCc1cnoc1/C=N/O, C5H7N3O2

17
C5H7N3O2
O -0.8473 2.0036 1.0862
C -0.2062 -1.5547 0.3278
H -1.4059 -1.7298 -1.3156
C -0.1384 1.0283 0.4808
H -0.7160 -2.3094 0.9257
N -1.8720 1.4240 1.8176
H -2.4434 -0.5311 2.1119
H 3.0284 0.5430 -2.2402
C -1.7463 0.1344 1.6288
H 0.0960 -1.1956 -1.6430
O 2.6406 1.2601 -1.7329
C -0.6556 -0.1984 0.7842
C 0.9756 1.4804 -0.3229
N -0.4294 -1.8555 -1.0833
H 1.2618 2.5268 -0.2890
H 0.8606 -1.6627 0.5211
N 1.5977 0.6368 -1.0573

Harmonic vibrations (cm^-1): 82, 101, 122, 151, 181, 272, 336, 350, 393, 427, 458, 464, 640, 669, 745, 836, 877, 904, 923, 939, 953, 958, 1013, 1110, 1133, 1199, 1230, 1243, 1295, 1363, 1396, 1418, 1442, 1491, 1516, 1652, 1662, 1672, 3060, 3106, 3153, 3243, 3498, 3585, 3835
Zero-point energy: 3.539 eV
Entropy at 298.15 K (vibrations below 60 cm^-1 counted as 60): 400.0 J/(mol K)
Rotational constants (GHz): 1.916, 1.070, 0.717